Reaction thermochemistry, computed (gas phase, 298.15 K, machine-learned potential, ±0.5 kcal/mol)

reaction                                                                    ΔH (kcal/mol)
C=CC(=C)S + C=C (ethylene) → SC1=CCCCC1                                     -41.2
CC(C)CSCS + C (methane) → CC (ethane) + CCCSCS                              4.6
CSC1CCC(Br)C1 + ClCl (chlorine) → ClCSC1CCC(Br)C1 + Cl (hydrogen chloride)  -27.2
O=C(O)c1cnco1 + CO (methanol) → COC(=O)c1cnco1 + O (water)                  -5.2
CC(CS)OO + ClCl (chlorine) → CC(Cl)(CS)OO + Cl (hydrogen chloride)          -35.2
C=CCOC=CC#N + Cl (hydrogen chloride) → CC(Cl)COC=CC#N                       -17.8
CCC(=O)C1CS1 + C (methane) → CC1CS1 + CCC=O (propanal)                      8.2
C=CCC(C)CC(C)C + O (water) → CC(C)CC(C)CC(C)O                               -11.8